# Computed dissociation curves (isolated molecules, molecules kept rigid in the shapes that they have in contact, zero with the same shapes far apart, from a machine-learned potential, ±0.4 kJ/mol)

## O=C[O-] and CBr, O···C

distance (Å): interaction energy (kJ/mol)
- 2.45: -41
- 2.65: -53
- 2.85: -56
- 3.05: -54
- 3.25: -51
- 3.55: -44
- 3.85: -37
- 4.35: -29
- 4.85: -23
- 5.85: -15
- 6.85: -10
- 8.85: -6

## CC(C)=S and CC#N, S···C

- 3.32: -14
- 3.52: -21
- 3.72: -22
- 3.92: -21
- 4.12: -19
- 4.42: -16
- 4.72: -13
- 5.22: -9
- 5.72: -6
- 6.72: -3
- 7.72: -2
- 9.72: -1

## COCCN=O and N, O···H

- 1.83: -7
- 2.03: -15
- 2.23: -17
- 2.43: -16
- 2.63: -14
- 2.93: -10
- 3.23: -7
- 3.73: -4
- 4.23: -2
- 5.23: -1
- 6.23: 0
- 8.23: 0